Molecules relaxed and distorted, calculated positions (Å). Atoms in the order of the SMILES, hydrogens last

**C=C[C@@H](O)/C=C\C(=O)B(O)O**

0.627 eV higher:
atom x y z
C1 0.286 -2.818 0.093
C2 -0.352 -2.104 1.018
C3 -1.313 -0.996 0.690
O4 -2.579 -1.231 1.311
C5 -0.829 0.300 1.262
C6 -0.020 1.198 0.677
C7 0.529 1.100 -0.686
O8 0.409 0.096 -1.391
B9 1.328 2.333 -1.336
O10 1.781 2.181 -2.599
O11 1.533 3.465 -0.623
H12 0.962 -3.615 0.368
H13 0.159 -2.602 -0.959
H14 -0.214 -2.307 2.074
H15 -1.416 -0.918 -0.391
H16 -2.878 -2.099 1.033
H17 -1.186 0.496 2.267
H18 0.242 2.095 1.220
H19 1.533 1.303 -2.912
H20 2.126 4.256 -1.215

Relaxed:
atom x y z
C1 0.286 -2.818 0.093
C2 -0.352 -2.104 1.018
C3 -1.313 -0.996 0.690
O4 -2.579 -1.231 1.311
C5 -0.829 0.300 1.262
C6 -0.020 1.198 0.677
C7 0.529 1.100 -0.686
O8 0.409 0.096 -1.391
B9 1.328 2.333 -1.336
O10 1.781 2.181 -2.599
O11 1.533 3.465 -0.623
H12 0.962 -3.615 0.368
H13 0.159 -2.602 -0.959
H14 -0.214 -2.307 2.074
H15 -1.416 -0.918 -0.391
H16 -2.878 -2.099 1.033
H17 -1.186 0.496 2.267
H18 0.242 2.095 1.220
H19 1.533 1.303 -2.912
H20 2.028 4.124 -1.116

**C=C/C=C\C(=O)OC[C@@H]1CO1**

Relaxed:
atom x y z
C1 2.351 -2.323 3.452
C2 1.641 -1.633 2.549
C3 2.055 -1.581 1.158
C4 1.453 -0.931 0.146
C5 0.227 -0.124 0.270
O6 -0.432 0.064 1.266
O7 -0.092 0.412 -0.926
C8 -1.274 1.220 -0.919
C9 -1.453 1.755 -2.297
C10 -2.793 2.059 -2.794
O11 -2.098 0.890 -3.229
H12 3.248 -2.859 3.168
H13 2.051 -2.368 4.488
H14 0.747 -1.100 2.833
H15 2.956 -2.136 0.919
H16 1.875 -0.979 -0.848
H17 -2.131 0.614 -0.627
H18 -1.154 2.027 -0.195
H19 -0.611 2.299 -2.709
H20 -2.919 2.826 -3.545
H21 -3.648 1.869 -2.157

0.583 eV higher:
atom x y z
C1 2.385 -2.337 3.445
C2 1.683 -1.641 2.536
C3 2.089 -1.569 1.202
C4 1.480 -0.935 0.169
C5 0.197 -0.120 0.273
O6 -0.460 0.039 1.288
O7 -0.080 0.403 -0.945
C8 -1.290 1.184 -0.954
C9 -1.428 1.727 -2.336
C10 -2.764 2.050 -2.816
O11 -2.101 0.925 -3.226
H12 3.262 -2.881 3.142
H13 2.037 -2.406 4.485
H14 0.737 -1.056 2.826
H15 2.930 -2.104 0.964
H16 1.901 -1.002 -0.843
H17 -2.165 0.565 -0.609
H18 -1.169 2.045 -0.212
H19 -0.631 2.295 -2.713
H20 -2.906 2.837 -3.588
H21 -3.692 1.862 -2.154

**COO[C@@H]1CCC[C@H]1C#N**

3.380 eV higher:
atom x y z
C1 -2.223 0.419 -2.499
O2 -1.998 0.198 -1.147
O3 -0.673 -0.553 -1.006
C4 0.275 0.298 -0.162
C5 1.607 -0.533 -0.413
C6 1.600 -0.921 1.016
C7 0.353 -0.896 1.771
C8 -0.117 0.384 1.220
C9 0.548 1.622 1.725
N10 0.986 2.560 2.117
H11 -2.410 -0.580 -2.854
H12 -1.591 0.933 -2.936
H13 -3.261 0.950 -2.410
H14 0.260 1.245 -0.705
H15 2.320 0.268 -0.581
H16 1.505 -1.312 -1.110
H17 1.923 -2.058 1.085
H18 2.307 -0.463 1.675
H19 -0.345 -1.697 1.275
H20 0.342 -0.781 2.789
H21 -1.203 0.608 1.226

Relaxed:
atom x y z
C1 -2.286 0.407 -2.426
O2 -1.990 0.238 -1.053
O3 -0.736 -0.499 -1.025
C4 0.196 0.332 -0.348
C5 1.512 -0.458 -0.344
C6 1.683 -1.012 1.086
C7 0.309 -0.852 1.735
C8 -0.210 0.460 1.133
C9 0.466 1.614 1.728
N10 1.035 2.515 2.178
H11 -2.390 -0.557 -2.920
H12 -1.518 1.001 -2.922
H13 -3.236 0.938 -2.442
H14 0.252 1.297 -0.851
H15 2.343 0.181 -0.635
H16 1.434 -1.256 -1.081
H17 2.029 -2.043 1.092
H18 2.414 -0.415 1.631
H19 -0.363 -1.649 1.417
H20 0.341 -0.836 2.822
H21 -1.284 0.595 1.224

**CC(=O)O/C=C\C=C=O**

1.708 eV higher:
atom x y z
C1 2.289 0.206 -1.078
C2 1.511 -0.722 -0.269
O3 1.963 -1.744 0.176
O4 0.280 -0.269 -0.043
C5 -0.511 -1.048 0.826
C6 -1.721 -0.504 1.120
C7 -2.195 0.648 0.614
C8 -1.739 1.607 -0.148
O9 -1.140 2.363 -0.893
H10 2.412 1.186 -0.623
H11 1.668 0.423 -2.133
H12 3.206 -0.059 -1.416
H13 -0.097 -1.955 1.276
H14 -2.353 -1.183 1.764
H15 -3.383 1.014 0.954

Relaxed:
atom x y z
C1 2.239 0.237 -1.173
C2 1.528 -0.716 -0.266
O3 1.957 -1.745 0.171
O4 0.277 -0.246 0.016
C5 -0.522 -1.004 0.849
C6 -1.738 -0.534 1.127
C7 -2.299 0.712 0.627
C8 -1.684 1.558 -0.184
O9 -1.204 2.341 -0.892
H10 2.317 1.208 -0.690
H11 1.662 0.371 -2.086
H12 3.224 -0.151 -1.402
H13 -0.098 -1.923 1.213
H14 -2.365 -1.124 1.777
H15 -3.295 1.015 0.912

**O=C[C@@H](Cc1ccco1)[C@@H]1CO1**

Relaxed:
atom x y z
O1 -2.410 2.031 -1.911
C2 -2.176 0.850 -1.821
C3 -1.031 0.271 -1.022
C4 -0.199 1.356 -0.341
C5 0.987 0.786 0.344
C6 1.389 0.731 1.639
C7 2.611 -0.019 1.656
C8 2.855 -0.362 0.370
O9 1.876 0.118 -0.447
C10 -1.584 -0.720 -0.029
C11 -0.882 -1.963 0.272
O12 -2.041 -1.960 -0.571
H13 -2.814 0.104 -2.324
H14 -0.411 -0.294 -1.725
H15 0.102 2.092 -1.087
H16 -0.807 1.886 0.392
H17 0.877 1.169 2.477
H18 3.222 -0.260 2.507
H19 3.642 -0.911 -0.113
H20 -2.237 -0.305 0.734
H21 -1.022 -2.435 1.234
H22 0.053 -2.167 -0.236

1.385 eV higher:
atom x y z
O1 -2.364 2.013 -1.888
C2 -2.138 0.834 -1.747
C3 -1.027 0.306 -1.018
C4 -0.226 1.349 -0.376
C5 0.940 0.774 0.334
C6 1.413 0.659 1.652
C7 2.631 -0.118 1.665
C8 2.873 -0.328 0.363
O9 1.875 0.133 -0.424
C10 -1.649 -0.669 -0.060
C11 -0.886 -1.992 0.287
O12 -2.039 -2.051 -0.526
H13 -2.828 0.081 -2.367
H14 -0.403 -0.394 -1.685
H15 0.143 2.097 -1.097
H16 -0.784 1.844 0.376
H17 0.892 1.203 2.468
H18 3.165 -0.263 2.509
H19 3.664 -0.914 -0.091
H20 -2.203 -0.380 0.724
H21 -1.033 -2.431 1.257
H22 0.140 -2.210 -0.229

**N#CCC/C(CC(=O)O)=N/O**

4.248 eV higher:
atom x y z
N1 -1.581 2.018 -1.675
C2 -1.094 1.027 -1.756
C3 -0.433 -0.292 -2.124
C4 1.013 -0.342 -1.524
C5 0.941 -0.533 0.156
C6 0.560 0.727 0.937
C7 -0.977 0.443 1.359
O8 -1.748 -0.343 1.090
O9 -1.525 1.275 2.390
N10 1.440 -1.575 0.577
O11 1.258 -1.509 2.070
H12 -1.092 -1.165 -1.650
H13 -0.225 -0.452 -3.083
H14 1.537 0.588 -1.756
H15 1.582 -1.208 -1.867
H16 0.256 1.781 0.234
H17 0.959 0.863 1.779
H18 -2.357 1.191 2.379
H19 1.590 -2.431 2.258

Relaxed:
atom x y z
N1 -1.608 1.999 -1.640
C2 -1.107 0.974 -1.822
C3 -0.419 -0.301 -2.034
C4 0.978 -0.329 -1.392
C5 0.946 -0.409 0.103
C6 0.385 0.705 0.935
C7 -1.036 0.420 1.352
O8 -1.728 -0.465 0.922
O9 -1.459 1.311 2.263
N10 1.408 -1.488 0.609
O11 1.311 -1.480 2.005
H12 -1.039 -1.097 -1.626
H13 -0.327 -0.452 -3.109
H14 1.531 0.560 -1.702
H15 1.509 -1.205 -1.760
H16 0.376 1.643 0.381
H17 0.984 0.848 1.834
H18 -2.385 1.103 2.441
H19 1.677 -2.335 2.241